Bond lengths and angles, calculated (isolated molecules, atoms numbered as in the SMILES, hydrogens last)

**O=C(CCO)NCC1CCC1**

{"bond": "O1=C2", "length_angstrom": 1.226}
{"bond": "C2-C3", "length_angstrom": 1.516}
{"bond": "C3-C4", "length_angstrom": 1.520}
{"bond": "C4-O5", "length_angstrom": 1.410}
{"bond": "C2-N6", "length_angstrom": 1.353}
{"bond": "N6-C7", "length_angstrom": 1.452}
{"bond": "C7-C8", "length_angstrom": 1.512}
{"bond": "C8-C9", "length_angstrom": 1.546}
{"bond": "C9-C10", "length_angstrom": 1.545}
{"bond": "C10-C11", "length_angstrom": 1.544}
{"bond": "C11-C8", "length_angstrom": 1.545}
{"bond": "C3-H12", "length_angstrom": 1.092}
{"bond": "C3-H13", "length_angstrom": 1.093}
{"bond": "C4-H14", "length_angstrom": 1.094}
{"bond": "C4-H15", "length_angstrom": 1.088}
{"bond": "O5-H16", "length_angstrom": 0.965}
{"bond": "N6-H17", "length_angstrom": 1.004}
{"bond": "C7-H18", "length_angstrom": 1.089}
{"bond": "C7-H19", "length_angstrom": 1.091}
{"bond": "C8-H20", "length_angstrom": 1.093}
{"bond": "C9-H21", "length_angstrom": 1.090}
{"bond": "C9-H22", "length_angstrom": 1.088}
{"bond": "C10-H23", "length_angstrom": 1.087}
{"bond": "C10-H24", "length_angstrom": 1.089}
{"bond": "C11-H25", "length_angstrom": 1.088}
{"bond": "C11-H26", "length_angstrom": 1.091}

{"angle": "O1-C2-C3", "value_degrees": 122.1}
{"angle": "O1-C2-N6", "value_degrees": 122.5}
{"angle": "C3-C2-N6", "value_degrees": 115.4}
{"angle": "C2-C3-C4", "value_degrees": 111.4}
{"angle": "C3-C4-O5", "value_degrees": 111.8}
{"angle": "C2-N6-C7", "value_degrees": 122.8}
{"angle": "N6-C7-C8", "value_degrees": 112.6}
{"angle": "C7-C8-C9", "value_degrees": 118.3}
{"angle": "C7-C8-C11", "value_degrees": 117.8}
{"angle": "C9-C8-C11", "value_degrees": 88.3}
{"angle": "C8-C9-C10", "value_degrees": 88.2}
{"angle": "C9-C10-C11", "value_degrees": 88.3}
{"angle": "C10-C11-C8", "value_degrees": 88.2}

**O=C(CCO)NCCCO**

{"bond": "O1=C2", "length_angstrom": 1.228}
{"bond": "C2-C3", "length_angstrom": 1.518}
{"bond": "C3-C4", "length_angstrom": 1.520}
{"bond": "C4-O5", "length_angstrom": 1.428}
{"bond": "C2-N6", "length_angstrom": 1.346}
{"bond": "N6-C7", "length_angstrom": 1.453}
{"bond": "C7-C8", "length_angstrom": 1.524}
{"bond": "C8-C9", "length_angstrom": 1.522}
{"bond": "C9-O10", "length_angstrom": 1.410}
{"bond": "C3-H11", "length_angstrom": 1.089}
{"bond": "C3-H12", "length_angstrom": 1.093}
{"bond": "C4-H13", "length_angstrom": 1.088}
{"bond": "C4-H14", "length_angstrom": 1.091}
{"bond": "O5-H15", "length_angstrom": 0.959}
{"bond": "N6-H16", "length_angstrom": 1.008}
{"bond": "C7-H17", "length_angstrom": 1.089}
{"bond": "C7-H18", "length_angstrom": 1.088}
{"bond": "C8-H19", "length_angstrom": 1.094}
{"bond": "C8-H20", "length_angstrom": 1.092}
{"bond": "C9-H21", "length_angstrom": 1.089}
{"bond": "C9-H22", "length_angstrom": 1.095}
{"bond": "O10-H23", "length_angstrom": 0.968}

{"angle": "O1-C2-C3", "value_degrees": 120.4}
{"angle": "O1-C2-N6", "value_degrees": 123.3}
{"angle": "C3-C2-N6", "value_degrees": 116.3}
{"angle": "C2-C3-C4", "value_degrees": 116.1}
{"angle": "C3-C4-O5", "value_degrees": 113.2}
{"angle": "C2-N6-C7", "value_degrees": 122.3}
{"angle": "N6-C7-C8", "value_degrees": 113.5}
{"angle": "C7-C8-C9", "value_degrees": 113.2}
{"angle": "C8-C9-O10", "value_degrees": 112.5}

**O=C(CCO)NCCF**

{"bond": "O1=C2", "length_angstrom": 1.226}
{"bond": "C2-C3", "length_angstrom": 1.513}
{"bond": "C3-C4", "length_angstrom": 1.520}
{"bond": "C4-O5", "length_angstrom": 1.410}
{"bond": "C2-N6", "length_angstrom": 1.354}
{"bond": "N6-C7", "length_angstrom": 1.446}
{"bond": "C7-C8", "length_angstrom": 1.508}
{"bond": "C8-F9", "length_angstrom": 1.391}
{"bond": "C3-H10", "length_angstrom": 1.092}
{"bond": "C3-H11", "length_angstrom": 1.092}
{"bond": "C4-H12", "length_angstrom": 1.088}
{"bond": "C4-H13", "length_angstrom": 1.094}
{"bond": "O5-H14", "length_angstrom": 0.964}
{"bond": "N6-H15", "length_angstrom": 1.003}
{"bond": "C7-H16", "length_angstrom": 1.088}
{"bond": "C7-H17", "length_angstrom": 1.088}
{"bond": "C8-H18", "length_angstrom": 1.089}
{"bond": "C8-H19", "length_angstrom": 1.088}

{"angle": "O1-C2-C3", "value_degrees": 122.5}
{"angle": "O1-C2-N6", "value_degrees": 121.7}
{"angle": "C3-C2-N6", "value_degrees": 115.8}
{"angle": "C2-C3-C4", "value_degrees": 111.4}
{"angle": "C3-C4-O5", "value_degrees": 111.9}
{"angle": "C2-N6-C7", "value_degrees": 121.3}
{"angle": "N6-C7-C8", "value_degrees": 112.2}
{"angle": "C7-C8-F9", "value_degrees": 109.0}

**O=C(CCO)NCc1ccc(Cl)cc1**

{"bond": "O1=C2", "length_angstrom": 1.226}
{"bond": "C2-C3", "length_angstrom": 1.514}
{"bond": "C3-C4", "length_angstrom": 1.521}
{"bond": "C4-O5", "length_angstrom": 1.409}
{"bond": "C2-N6", "length_angstrom": 1.353}
{"bond": "N6-C7", "length_angstrom": 1.452}
{"bond": "C7-C8", "length_angstrom": 1.507}
{"bond": "C8:C9", "length_angstrom": 1.397}
{"bond": "C9:C10", "length_angstrom": 1.387}
{"bond": "C10:C11", "length_angstrom": 1.391}
{"bond": "C11-Cl12", "length_angstrom": 1.731}
{"bond": "C11:C13", "length_angstrom": 1.386}
{"bond": "C13:C14", "length_angstrom": 1.392}
{"bond": "C14:C8", "length_angstrom": 1.391}
{"bond": "C3-H15", "length_angstrom": 1.092}
{"bond": "C3-H16", "length_angstrom": 1.092}
{"bond": "C4-H17", "length_angstrom": 1.088}
{"bond": "C4-H18", "length_angstrom": 1.094}
{"bond": "O5-H19", "length_angstrom": 0.965}
{"bond": "N6-H20", "length_angstrom": 1.004}
{"bond": "C7-H21", "length_angstrom": 1.089}
{"bond": "C7-H22", "length_angstrom": 1.088}
{"bond": "C9-H23", "length_angstrom": 1.082}
{"bond": "C10-H24", "length_angstrom": 1.080}
{"bond": "C13-H25", "length_angstrom": 1.080}
{"bond": "C14-H26", "length_angstrom": 1.082}

{"angle": "O1-C2-C3", "value_degrees": 122.3}
{"angle": "O1-C2-N6", "value_degrees": 122.1}
{"angle": "C3-C2-N6", "value_degrees": 115.6}
{"angle": "C2-C3-C4", "value_degrees": 111.4}
{"angle": "C3-C4-O5", "value_degrees": 111.9}
{"angle": "C2-N6-C7", "value_degrees": 122.3}
{"angle": "N6-C7-C8", "value_degrees": 113.1}
{"angle": "C7-C8-C9", "value_degrees": 120.1}
{"angle": "C7-C8-C14", "value_degrees": 120.9}
{"angle": "C9-C8-C14", "value_degrees": 119.0}
{"angle": "C8-C9-C10", "value_degrees": 120.7}
{"angle": "C9-C10-C11", "value_degrees": 119.2}
{"angle": "C10-C11-Cl12", "value_degrees": 119.4}
{"angle": "C10-C11-C13", "value_degrees": 121.1}

**O=C(CCO)NCc1ccc([N+](=O)[O-])cc1**

{"bond": "O1=C2", "length_angstrom": 1.226}
{"bond": "C2-C3", "length_angstrom": 1.513}
{"bond": "C3-C4", "length_angstrom": 1.522}
{"bond": "C4-O5", "length_angstrom": 1.409}
{"bond": "C2-N6", "length_angstrom": 1.355}
{"bond": "N6-C7", "length_angstrom": 1.452}
{"bond": "C7-C8", "length_angstrom": 1.508}
{"bond": "C8:C9", "length_angstrom": 1.392}
{"bond": "C9:C10", "length_angstrom": 1.390}
{"bond": "C10:C11", "length_angstrom": 1.384}
{"bond": "C11-N12", "length_angstrom": 1.469}
{"bond": "N12=O13", "length_angstrom": 1.222}
{"bond": "N12-O14", "length_angstrom": 1.222}
{"bond": "C11:C15", "length_angstrom": 1.388}
{"bond": "C15:C16", "length_angstrom": 1.386}
{"bond": "C16:C8", "length_angstrom": 1.398}
{"bond": "C3-H17", "length_angstrom": 1.092}
{"bond": "C3-H18", "length_angstrom": 1.092}
{"bond": "C4-H19", "length_angstrom": 1.088}
{"bond": "C4-H20", "length_angstrom": 1.094}
{"bond": "O5-H21", "length_angstrom": 0.964}
{"bond": "N6-H22", "length_angstrom": 1.004}
{"bond": "C7-H23", "length_angstrom": 1.089}
{"bond": "C7-H24", "length_angstrom": 1.088}
{"bond": "C9-H25", "length_angstrom": 1.082}
{"bond": "C10-H26", "length_angstrom": 1.078}
{"bond": "C15-H27", "length_angstrom": 1.078}
{"bond": "C16-H28", "length_angstrom": 1.082}

{"angle": "O1-C2-C3", "value_degrees": 122.4}
{"angle": "O1-C2-N6", "value_degrees": 121.9}
{"angle": "C3-C2-N6", "value_degrees": 115.7}
{"angle": "C2-C3-C4", "value_degrees": 111.3}
{"angle": "C3-C4-O5", "value_degrees": 112.0}
{"angle": "C2-N6-C7", "value_degrees": 122.0}
{"angle": "N6-C7-C8", "value_degrees": 112.6}
{"angle": "C7-C8-C9", "value_degrees": 120.7}
{"angle": "C7-C8-C16", "value_degrees": 119.8}
{"angle": "C9-C8-C16", "value_degrees": 119.5}
{"angle": "C8-C9-C10", "value_degrees": 120.8}
{"angle": "C9-C10-C11", "value_degrees": 118.3}
{"angle": "C10-C11-N12", "value_degrees": 118.8}
{"angle": "C10-C11-C15", "value_degrees": 122.4}

**O=C(CCO)NCc1ccccc1**

{"bond": "O1=C2", "length_angstrom": 1.227}
{"bond": "C2-C3", "length_angstrom": 1.514}
{"bond": "C3-C4", "length_angstrom": 1.522}
{"bond": "C4-O5", "length_angstrom": 1.409}
{"bond": "C2-N6", "length_angstrom": 1.353}
{"bond": "N6-C7", "length_angstrom": 1.454}
{"bond": "C7-C8", "length_angstrom": 1.507}
{"bond": "C8:C9", "length_angstrom": 1.392}
{"bond": "C9:C10", "length_angstrom": 1.393}
{"bond": "C10:C11", "length_angstrom": 1.389}
{"bond": "C11:C12", "length_angstrom": 1.393}
{"bond": "C12:C13", "length_angstrom": 1.388}
{"bond": "C13:C8", "length_angstrom": 1.397}
{"bond": "C3-H14", "length_angstrom": 1.092}
{"bond": "C3-H15", "length_angstrom": 1.092}
{"bond": "C4-H16", "length_angstrom": 1.088}
{"bond": "C4-H17", "length_angstrom": 1.095}
{"bond": "O5-H18", "length_angstrom": 0.965}
{"bond": "N6-H19", "length_angstrom": 1.004}
{"bond": "C7-H20", "length_angstrom": 1.089}
{"bond": "C7-H21", "length_angstrom": 1.088}
{"bond": "C9-H22", "length_angstrom": 1.083}
{"bond": "C10-H23", "length_angstrom": 1.081}
{"bond": "C11-H24", "length_angstrom": 1.081}
{"bond": "C12-H25", "length_angstrom": 1.081}
{"bond": "C13-H26", "length_angstrom": 1.082}

{"angle": "O1-C2-C3", "value_degrees": 122.0}
{"angle": "O1-C2-N6", "value_degrees": 122.2}
{"angle": "C3-C2-N6", "value_degrees": 115.8}
{"angle": "C2-C3-C4", "value_degrees": 111.3}
{"angle": "C3-C4-O5", "value_degrees": 112.0}
{"angle": "C2-N6-C7", "value_degrees": 122.3}
{"angle": "N6-C7-C8", "value_degrees": 112.8}
{"angle": "C7-C8-C9", "value_degrees": 120.8}
{"angle": "C7-C8-C13", "value_degrees": 120.0}
{"angle": "C9-C8-C13", "value_degrees": 119.2}
{"angle": "C8-C9-C10", "value_degrees": 120.6}
{"angle": "C9-C10-C11", "value_degrees": 119.9}
{"angle": "C10-C11-C12", "value_degrees": 119.8}
{"angle": "C11-C12-C13", "value_degrees": 120.2}